Calculated deprotonation enthalpies (gas phase, 298.15 K, ±2 kJ/mol):

C=C(C)CCCC=O

ion formed,atom,deprotonation enthalpy (kJ/mol)
C=C(C)CC[CH-]C=O,C,1513.9

C=CC=C(Cl)C(=O)S

ion formed,atom,deprotonation enthalpy (kJ/mol)
C=CC=C(Cl)C(=O)[S-],S,1372.9

CS(=O)(=O)c1ncsn1

ion formed,atom,deprotonation enthalpy (kJ/mol)
[CH2-]S(=O)(=O)c1ncsn1,C,1501.8

OC1CCCNCCC1

ion formed,atom,deprotonation enthalpy (kJ/mol)
[O-]C1CCCNCCC1,O,1583.5

CC(=O)C=C(O)[N+](=O)[O-]

ion formed,atom,deprotonation enthalpy (kJ/mol)
CC(=O)C=C([O-])[N+](=O)[O-],O,1284.9

COC(=O)C(O)CO

ion formed,atom,deprotonation enthalpy (kJ/mol)
COC(=O)C([O-])CO,O,1504.2
COC(=O)C(O)C[O-],O,1505.5
COC(=O)[C-](O)CO,C,1529.9